Computed geometry (gas phase, Å, at the energy minimum)

14
C5H6ClNO
C 0.8654 1.2278 1.3408
H 1.6011 1.4238 2.1183
N 0.5545 -0.4306 -1.6804
H 1.1403 -0.9119 1.3755
H 2.1493 -0.0867 0.1968
Cl -3.1324 -1.1561 -2.2627
H -0.1207 1.2204 1.8037
C -1.2284 -0.6384 -0.3019
C -1.6198 -0.8188 -1.5835
H -1.8347 -0.6772 0.5833
O -0.5975 -0.7038 -2.4338
H 0.8952 2.0478 0.6257
C 1.1582 -0.1000 0.6472
C 0.1695 -0.3963 -0.4291
SMILES: CCc1cc(Cl)on1

16
C6H8OS
C -0.5014 -0.9851 -0.6655
H 0.4227 -0.1331 2.9779
C -0.4852 0.4780 -0.6746
C 0.9684 0.9741 1.2709
H 2.2281 0.2056 2.7738
C 1.2211 0.3119 2.3983
H -0.6284 -0.0258 -3.1998
H -0.6061 -2.8547 -1.6026
H 1.7862 1.4117 0.7100
H -0.4403 -1.4631 0.3025
C -0.5890 -1.7825 -1.7511
S -0.6844 -1.3525 -3.4200
H -1.1440 0.7090 1.3535
C -0.4021 1.1492 0.6852
H -0.6307 2.2036 0.5380
O -0.5148 1.1536 -1.6964
SMILES: C=CCC(=O)/C=C\S

12
C4H4ClNOS
H -2.9884 0.9916 -0.2448
H 3.2310 -0.6632 0.7962
N 1.9658 -1.3059 -0.7148
H -2.3767 -0.6501 -0.5611
C 2.2423 -0.6028 0.3646
H -1.8326 0.7191 -1.5714
Cl 1.3196 1.1860 2.2760
O -1.0911 0.6885 0.3649
C 0.0628 0.0638 0.1290
S 0.3987 -1.0321 -1.1572
C -2.1315 0.4126 -0.5682
C 1.2000 0.1924 0.8869
SMILES: COc1sncc1Cl

45
C15H25N3OS
H 4.5042 5.9240 1.2740
H 1.5083 2.1466 5.2338
H -2.6855 -2.6521 -3.4754
C -2.6123 -2.8650 -1.3086
N -0.0931 0.3407 0.8573
H -3.7590 -1.5484 -2.6115
C 3.2666 4.4166 0.7029
H 2.8254 1.0417 4.8370
H 0.0242 0.9028 -2.4797
H -0.9119 1.7678 -0.4568
H -0.8116 -1.4682 -3.0544
H 2.7222 4.0676 -0.1640
H -1.4003 -4.4245 -2.2508
H -4.1682 -3.2604 -2.7454
S -2.1340 -0.1939 -0.7767
C -1.4537 -1.8740 -1.0426
H 1.5797 -1.0332 -2.5039
C -3.3454 -2.5566 -2.6136
H 3.9203 6.0649 -0.2791
C 2.1777 2.6873 2.0383
C 3.0792 3.8082 1.8835
H -3.1026 -2.9964 0.8039
C -2.0383 -4.2828 -1.3802
C -0.6077 0.7171 -0.4604
C -0.3766 -1.8346 -2.1216
H 3.0644 2.7849 4.6995
H -4.3600 -3.6026 -0.2791
C -3.6083 -2.8234 -0.1478
N 4.1824 5.4325 0.4566
C 0.7635 1.2067 1.4778
C 0.4347 0.5030 -1.5501
H -4.1224 -1.8656 -0.0855
N 1.4222 2.1887 0.9604
H 1.2526 -1.3364 -0.8082
H -1.4574 -4.5161 -0.4861
C 2.3468 1.9806 4.5568
H 1.3122 1.0945 -1.2899
H -2.8537 -5.0035 -1.4487
H -0.0190 -2.8498 -2.3022
C 1.9046 1.9608 3.1468
H -0.7940 -0.0377 1.4758
O 0.9774 0.9845 2.7906
H -0.9875 -2.1758 -0.0993
H 3.6233 4.1386 2.7605
C 0.8109 -0.9591 -1.7337
SMILES: Cc1oc(N[C@H]2CCC[C@H](C(C)(C)C)S2)nc1/C=C/N

45
C15H25N3OS
H -4.6920 -0.1287 0.0621
H -3.1735 -0.8649 1.8539
C 2.9410 -3.2695 1.0715
H -2.2082 -0.1433 -4.3324
H -3.5516 -1.3100 -0.5468
C 0.1001 0.9765 -3.3252
H -3.3360 1.7109 -0.9203
H 3.4806 0.7116 4.3330
H 6.2668 -0.2491 4.3511
H 0.3711 1.4891 -4.2491
C 2.7162 -1.1593 2.6117
C -1.3468 -0.4130 0.8708
C -3.2188 0.6843 -1.2737
C -1.3476 1.3076 -2.9574
H -1.6555 -0.5842 -2.0071
C -2.2311 0.9326 -4.1503
C -1.7793 0.4697 -1.7303
H 5.6716 1.1719 4.9821
C -2.8204 -0.1524 1.1055
H -0.6969 0.5802 2.5682
H 4.7973 -1.6816 2.9515
C -1.4707 2.8083 -2.6965
C 4.2720 0.0207 4.0767
H -0.8695 3.1151 -1.8409
H 3.9739 -3.3568 1.4006
H 2.4253 -4.1982 1.3165
H -3.2671 1.2351 -4.0062
C 4.0184 -0.9760 3.2158
C 0.6844 -0.7619 2.1571
H 0.2253 -0.0965 -3.4813
H -1.2026 -1.4185 0.4747
H -2.9371 0.8526 1.5206
H 2.9361 -3.1554 -0.0129
N -0.6159 -0.3180 2.1135
H -3.8900 0.5498 -2.1237
C -3.6385 -0.2850 -0.1727
O 0.9750 -1.8611 1.4379
N 1.6469 -0.2843 2.8684
C 2.3107 -2.1109 1.7380
H -1.8646 1.4324 -5.0474
H 0.7972 1.2848 -2.5481
S -0.6388 0.7709 -0.3346
N 5.4696 0.2138 4.7554
H -1.1232 3.3605 -3.5706
H -2.5040 3.0996 -2.5092
SMILES: Cc1oc(N[C@H]2CCC[C@@H](C(C)(C)C)S2)nc1/C=C/N

45
C15H25N3OS
H -2.6593 0.9595 1.0663
C 0.4782 -0.6553 3.2578
H 0.2761 1.0652 1.1031
S -0.6543 -0.9979 0.3012
H -0.5335 4.4918 -3.5928
H 1.6036 -3.7701 -1.7293
C 1.2503 3.7458 -2.8288
H 1.4424 -2.5374 2.9588
H 2.6410 -4.6438 0.2170
C 0.7905 -1.8439 1.0336
H -1.0035 -3.7572 0.0346
H -1.6425 -0.3473 3.0036
C -2.3383 3.3785 -1.7872
C -0.9876 3.2867 -1.8542
C 1.3053 -2.8587 -1.2098
H -0.3030 -2.5903 2.7271
H 3.1873 -3.0703 0.7989
H 1.6496 -1.1850 0.8599
C -0.7086 0.1858 2.8053
C -1.6184 2.1116 -0.1963
H 0.4079 -2.4718 -1.6889
C -0.0902 3.8866 -2.8161
H 1.4983 2.4783 -1.2746
H 0.1668 -5.0650 -0.1543
H -0.2171 -4.4563 1.4530
H 2.2413 -4.1323 1.8509
H -0.7359 1.1255 3.3609
C 1.0773 -3.1602 0.2726
N -1.7421 1.3594 0.9407
H 1.3986 -0.0849 3.0991
H 0.4027 -0.8297 4.3317
C 0.5933 -1.9958 2.5382
N -0.5361 2.4540 -0.8082
C 2.3614 -3.7838 0.8263
C -3.3883 4.0693 -2.5636
H -2.9287 4.6200 -3.3808
C -0.6392 0.5169 1.3283
H -3.9409 4.7752 -1.9431
H -4.1011 3.3609 -2.9867
H 1.8154 4.2326 -3.6121
H 2.8902 2.7203 -2.2230
N 2.0171 3.0865 -1.8913
C -0.0664 -4.1637 0.4140
H 2.0979 -2.1193 -1.3375
O -2.7575 2.6095 -0.7044
SMILES: Cc1oc(N[C@H]2CCC[C@@H](C(C)(C)C)S2)nc1/C=C\N